Computed isomers of C9H9BrF2O (gas phase, 298.15 K, ±1 kJ/mol)

isomer	relative enthalpy (kJ/mol)
C[C@@H]1C[C@@H](C(F)F)c2occ(Br)c21	0.0
C[C@@H]1C[C@H](C(F)F)c2occ(Br)c21	0.9